Loss of hydrogen from the alcohol by substituent (computed, isolated molecules, 298.15 K, ±0.7 kcal/mol):

substituent: molecule | product | reaction enthalpy (kcal/mol)
- carboxy: O=C(O)CC(=O)C(O)CC(=O)O | O=C(O)CC(=O)C(=O)CC(=O)O + [H][H] | 22.4
- 4-methylphenyl: Cc1ccc(CC(=O)C(O)CC(=O)O)cc1 | Cc1ccc(CC(=O)C(=O)CC(=O)O)cc1 + [H][H] | 21.6
- 2-furyl: O=C(O)CC(O)C(=O)Cc1ccco1 | O=C(O)CC(=O)C(=O)Cc1ccco1 + [H][H] | 22.0
- isopropyl: CC(C)CC(=O)C(O)CC(=O)O | CC(C)CC(=O)C(=O)CC(=O)O + [H][H] | 20.2
- H: CC(=O)C(O)CC(=O)O | CC(=O)C(=O)CC(=O)O + [H][H] | 20.9
- carboxymethyl: O=C(O)CCC(=O)C(O)CC(=O)O | O=C(O)CCC(=O)C(=O)CC(=O)O + [H][H] | 21.5